## Conformers (calculated, isolated molecules, atoms numbered as in the SMILES, hydrogens last, from a machine-learned potential, ±0.1 kcal/mol)

### CC(C)[C@@H]1NC(=O)[C@@H]1C(F)(F)F

{"conformer": "1", "shape": "C1-C2-C4-N5 -53°; C6-C8-C9-F10 -167°", "energy_above_the_lowest_kcal_per_mol": 0.00}
{"conformer": "2", "shape": "C1-C2-C4-N5 23°; C6-C8-C9-F10 74°", "energy_above_the_lowest_kcal_per_mol": 2.94}
{"conformer": "3", "shape": "C1-C2-C4-N5 -176°; C6-C8-C9-F10 -160°", "energy_above_the_lowest_kcal_per_mol": 3.62}

### C#C[C@@](N)(C#N)CCc1ccccc1

{"conformer": "1", "shape": "C2-C3-N4-H16 176°; C2-C3-C7-C8 -60°; C3-C7-C8-C9 -178°; C7-C8-C9-C10 94°", "energy_above_the_lowest_kcal_per_mol": 0.00}
{"conformer": "2", "shape": "C2-C3-N4-H16 57°; C2-C3-C7-C8 -164°; C3-C7-C8-C9 -61°; C7-C8-C9-C10 -70°", "energy_above_the_lowest_kcal_per_mol": 0.02}
{"conformer": "3", "shape": "C2-C3-N4-H16 51°; C2-C3-C7-C8 179°; C3-C7-C8-C9 177°; C7-C8-C9-C10 84°", "energy_above_the_lowest_kcal_per_mol": 0.42}
{"conformer": "4", "shape": "C2-C3-N4-H16 172°; C2-C3-C7-C8 59°; C3-C7-C8-C9 -180°; C7-C8-C9-C10 -89°", "energy_above_the_lowest_kcal_per_mol": 0.55}
{"conformer": "5", "shape": "C2-C3-N4-H16 52°; C2-C3-C7-C8 -74°; C3-C7-C8-C9 62°; C7-C8-C9-C10 -108°", "energy_above_the_lowest_kcal_per_mol": 0.79}

### CN[C@@H]1CCCc2cc(N(C)CC#N)c(OC)cc21

{"conformer": "1", "shape": "C1-N2-C3-C4 -81°; C8-C9-N10-C11 13°; C9-N10-C12-C13 70°; C9-C15-O16-C17 79°", "energy_above_the_lowest_kcal_per_mol": 0.00}
{"conformer": "2", "shape": "C1-N2-C3-C4 58°; C8-C9-N10-C11 -117°; C9-N10-C12-C13 -78°; C9-C15-O16-C17 177°", "energy_above_the_lowest_kcal_per_mol": 0.38}
{"conformer": "3", "shape": "C1-N2-C3-C4 -60°; C8-C9-N10-C11 14°; C9-N10-C12-C13 71°; C9-C15-O16-C17 81°", "energy_above_the_lowest_kcal_per_mol": 0.40}
{"conformer": "4", "shape": "C1-N2-C3-C4 58°; C8-C9-N10-C11 13°; C9-N10-C12-C13 70°; C9-C15-O16-C17 81°", "energy_above_the_lowest_kcal_per_mol": 0.74}
{"conformer": "5", "shape": "C1-N2-C3-C4 -61°; C8-C9-N10-C11 111°; C9-N10-C12-C13 161°; C9-C15-O16-C17 179°", "energy_above_the_lowest_kcal_per_mol": 1.33}